## Enthalpies of isomers (calculated, isolated molecules, 298.15 K)

### C10H21NSi (±0.9 kJ/mol)

{"isomer": "C[Si](C)(C)[C@]12CC[C@H]1CCCN2", "relative_enthalpy_kj_per_mol": 0}
{"isomer": "C[Si](C)(C)[C@]12CC[C@@H]1CCCN2", "relative_enthalpy_kj_per_mol": 52}

### C5H10BNO4 (±0.9 kJ/mol)

{"isomer": "CC(=O)NC/C(O)=C\\B(O)O", "relative_enthalpy_kj_per_mol": 0}
{"isomer": "CC(=O)NC/C(O)=C/B(O)O", "relative_enthalpy_kj_per_mol": 1}

### C15H22FNO3 (±1.3 kJ/mol)

{"isomer": "C=CC1(OC(=O)O/N=C/[C@H]2CCCC[C@@H]2F)CCCC1", "relative_enthalpy_kj_per_mol": 0}
{"isomer": "C=CC1(OC(=O)O/N=C/[C@H]2CCCC[C@H]2F)CCCC1", "relative_enthalpy_kj_per_mol": 0}
{"isomer": "C=CC1(OC(=O)O/N=C\\[C@H]2CCCC[C@H]2F)CCCC1", "relative_enthalpy_kj_per_mol": 2}
{"isomer": "C=CC1(OC(=O)O/N=C\\[C@H]2CCCC[C@@H]2F)CCCC1", "relative_enthalpy_kj_per_mol": 6}

### C7H11NO3 (±2 kJ/mol)

{"isomer": "N[C@H]1C[C@H](C(=O)O)CCC1=O", "relative_enthalpy_kj_per_mol": 0}
{"isomer": "C#C[C@H](O)[C@@H](O)CNC(C)=O", "relative_enthalpy_kj_per_mol": 205}
{"isomer": "C=C([C@H]1CCCCO1)[N+](=O)[O-]", "relative_enthalpy_kj_per_mol": 402}

### C8H13NOSSi (±2 kJ/mol)

{"isomer": "CS[SiH2]OCc1ccc(N)cc1", "relative_enthalpy_kj_per_mol": 0}
{"isomer": "C[S@](=O)[SiH2]Cc1ccc(N)cc1", "relative_enthalpy_kj_per_mol": 202}
{"isomer": "CO/C(C[SiH3])=N/Cc1cccs1", "relative_enthalpy_kj_per_mol": 250}

### C16H14O (±3 kJ/mol)

{"isomer": "OCCc1ccc2c(ccc3ccccc32)c1", "relative_enthalpy_kj_per_mol": 0}
{"isomer": "O=C(c1ccccc1)c1ccc2c(c1)CCC2", "relative_enthalpy_kj_per_mol": 36}
{"isomer": "C=C[C@H]1Cc2c1ccc1cccc(C(C)=O)c21", "relative_enthalpy_kj_per_mol": 185}
{"isomer": "C#CCc1ccc(-c2ccc(OC)cc2)cc1", "relative_enthalpy_kj_per_mol": 255}

### C8H11N3 (±0.9 kJ/mol)

{"isomer": "C1C[C@H]2CC[C@H]2c2[nH]nnc21", "relative_enthalpy_kj_per_mol": 0}
{"isomer": "C1C[C@H]2CC[C@@H]2c2[nH]nnc21", "relative_enthalpy_kj_per_mol": 49}

### C8H10O4 (±0.9 kJ/mol)

{"isomer": "C=C[C@H]1C(=O)OC[C@@H]1C(=O)OC", "relative_enthalpy_kj_per_mol": 0}
{"isomer": "C=C[C@H]1C(=O)OC[C@H]1C(=O)OC", "relative_enthalpy_kj_per_mol": 6}